Conformers, computed (isolated molecules, atoms numbered as in the SMILES, hydrogens last, from a machine-learned potential, ±0.1 kcal/mol)

CO[C@H]1[C@](F)(Br)CCN[C@]1([P@@](C)CO)C(F)(F)F

| conformer | shape | energy above the lowest (kcal/mol) |
| --- | --- | --- |
| 1 | C1-O2-C3-C4 117°; N9-C10-P11-C12 -179°; C10-P11-C13-O14 70°; P11-C13-O14-H33 63°; N9-C10-C15-F16 47°; O2 on C3 equatorial; F5 on C4 axial; Br6 on C4 equatorial; P11 on C10 axial; C15 on C10 equatorial | 0.00 |
| 2 | C1-O2-C3-C4 117°; N9-C10-P11-C12 173°; C10-P11-C13-O14 175°; P11-C13-O14-H33 -55°; N9-C10-C15-F16 -69°; O2 on C3 equatorial; F5 on C4 axial; Br6 on C4 equatorial; P11 on C10 axial; C15 on C10 equatorial | 0.96 |
| 3 | C1-O2-C3-C4 117°; N9-C10-P11-C12 175°; C10-P11-C13-O14 -79°; P11-C13-O14-H33 75°; N9-C10-C15-F16 52°; O2 on C3 equatorial; F5 on C4 axial; Br6 on C4 equatorial; P11 on C10 axial; C15 on C10 equatorial | 1.17 |
| 4 | C1-O2-C3-C4 108°; N9-C10-P11-C12 99°; C10-P11-C13-O14 -67°; P11-C13-O14-H33 37°; N9-C10-C15-F16 -54°; O2 on C3 equatorial; F5 on C4 axial; Br6 on C4 equatorial; P11 on C10 axial; C15 on C10 equatorial; hydrogen bond O14-H···O2 1.87 Å | 1.86 |
| 5 | C1-O2-C3-C4 117°; N9-C10-P11-C12 178°; C10-P11-C13-O14 -78°; P11-C13-O14-H33 167°; N9-C10-C15-F16 -68°; O2 on C3 equatorial; F5 on C4 axial; Br6 on C4 equatorial; P11 on C10 axial; C15 on C10 equatorial | 3.60 |

CO[C@H]1[C@](F)(Br)CCN[C@@]1([P@](C)CO)C(F)(F)F

| conformer | shape | energy above the lowest (kcal/mol) |
| --- | --- | --- |
| 1 | C1-O2-C3-C4 120°; N9-C10-P11-C12 53°; C10-P11-C13-O14 56°; P11-C13-O14-H33 -45°; N9-C10-C15-F16 -40°; O2 on C3 equatorial; F5 on C4 axial; Br6 on C4 equatorial; P11 on C10 equatorial; C15 on C10 axial; hydrogen bond O14-H···N9 1.92 Å | 0.00 |
| 2 | C1-O2-C3-C4 78°; N9-C10-P11-C12 -84°; C10-P11-C13-O14 54°; P11-C13-O14-H33 -57°; N9-C10-C15-F16 69°; O2 on C3 equatorial; F5 on C4 axial; Br6 on C4 equatorial; P11 on C10 equatorial; C15 on C10 axial; hydrogen bond O14-H···O2 1.91 Å | 2.04 |
| 3 | C1-O2-C3-C4 112°; N9-C10-P11-C12 156°; C10-P11-C13-O14 -70°; P11-C13-O14-H33 -45°; N9-C10-C15-F16 56°; O2 on C3 equatorial; F5 on C4 axial; Br6 on C4 equatorial; P11 on C10 equatorial; C15 on C10 axial; hydrogen bond N9-H···O14 2.20 Å | 3.15 |
| 4 | C1-O2-C3-C4 117°; N9-C10-P11-C12 65°; C10-P11-C13-O14 -177°; P11-C13-O14-H33 58°; N9-C10-C15-F16 80°; O2 on C3 equatorial; F5 on C4 axial; Br6 on C4 equatorial; P11 on C10 equatorial; C15 on C10 axial | 3.45 |
| 5 | C1-O2-C3-C4 88°; N9-C10-P11-C12 179°; C10-P11-C13-O14 79°; P11-C13-O14-H33 -78°; N9-C10-C15-F16 -164°; O2 on C3 equatorial; F5 on C4 axial; Br6 on C4 equatorial; P11 on C10 equatorial; C15 on C10 axial | 5.12 |

C(=CCc1ccccc1)=CCC1CCC1

| conformer | shape | energy above the lowest (kcal/mol) |
| --- | --- | --- |
| 1 | C1-C2-C3-C4 -10°; C2-C3-C4-C5 -100°; C1-C10-C11-C12 -100°; C10-C11-C12-C13 -65° | 0.00 |
| 2 | C1-C2-C3-C4 -115°; C2-C3-C4-C5 -84°; C1-C10-C11-C12 -102°; C10-C11-C12-C13 71° | 1.26 |
| 3 | C1-C2-C3-C4 117°; C2-C3-C4-C5 108°; C1-C10-C11-C12 -111°; C10-C11-C12-C13 173° | 1.43 |
| 4 | C1-C2-C3-C4 -117°; C2-C3-C4-C5 66°; C1-C10-C11-C12 -113°; C10-C11-C12-C13 69° | 1.58 |
| 5 | C1-C2-C3-C4 -120°; C2-C3-C4-C5 -98°; C1-C10-C11-C12 -112°; C10-C11-C12-C13 171° | 1.68 |

C=CC[C@H](C#N)C(N)=O

| conformer | shape | energy above the lowest (kcal/mol) |
| --- | --- | --- |
| 1 | C1-C2-C3-C4 107°; C2-C3-C4-C5 59°; C3-C4-C7-N8 127°; C4-C7-N8-H16 -5° | 0.00 |
| 2 | C1-C2-C3-C4 -113°; C2-C3-C4-C5 64°; C3-C4-C7-N8 129°; C4-C7-N8-H16 -3° | 0.24 |
| 3 | C1-C2-C3-C4 113°; C2-C3-C4-C5 -66°; C3-C4-C7-N8 122°; C4-C7-N8-H16 2° | 0.48 |
| 4 | C1-C2-C3-C4 -115°; C2-C3-C4-C5 -60°; C3-C4-C7-N8 122°; C4-C7-N8-H16 179° | 0.51 |
| 5 | C1-C2-C3-C4 114°; C2-C3-C4-C5 -159°; C3-C4-C7-N8 160°; C4-C7-N8-H16 -17° | 1.89 |

17
C=CC[C@H](C#N)C(N)=O conformer 1, 0.00 kcal/mol
C -1.2403 1.1100 -1.6944
C -1.2641 -0.0181 -0.9871
C -0.1235 -0.9869 -0.9452
C 0.6189 -0.9508 0.4061
C -0.2766 -1.2684 1.5180
N -0.9913 -1.4663 2.4060
C 1.3176 0.4083 0.5635
N 1.0584 1.1053 1.6884
O 2.0714 0.7874 -0.3087
H -0.3806 1.3741 -2.2958
H -2.0768 1.7935 -1.6867
H -2.1319 -0.2548 -0.3813
H 0.6114 -0.7412 -1.7090
H -0.4755 -2.0046 -1.1146
H 1.4160 -1.6954 0.3919
H 0.3837 0.7986 2.3642
H 1.4833 2.0093 1.7847

17
C=CC[C@H](C#N)C(N)=O conformer 2, 0.24 kcal/mol
C 0.3710 0.2219 2.5523
C 0.6126 0.5791 1.2928
C -0.4192 1.1671 0.3831
C -0.7776 0.2244 -0.7828
C -1.3935 -1.0124 -0.3038
N -1.8416 -2.0171 0.0538
C 0.4635 -0.0216 -1.6542
N 0.7783 -1.3057 -1.9213
O 1.0962 0.9294 -2.0648
H 1.1431 -0.2069 3.1738
H -0.6084 0.3521 2.9935
H 1.6026 0.4376 0.8730
H -0.0463 2.0835 -0.0727
H -1.3270 1.3980 0.9394
H -1.4969 0.7272 -1.4314
H 0.2582 -2.0739 -1.5394
H 1.5850 -1.4827 -2.4913

17
C=CC[C@H](C#N)C(N)=O conformer 3, 0.48 kcal/mol
C 0.5103 -2.4006 -1.5449
C -0.3786 -1.4266 -1.3635
C -0.6232 -0.7490 -0.0538
C -0.1898 0.7297 -0.0833
C 1.2580 0.8516 -0.2494
N 2.4074 0.9654 -0.3103
C -0.7114 1.4477 1.1697
N 0.2060 2.0419 1.9613
O -1.9025 1.4441 1.4007
H 0.6560 -2.8541 -2.5140
H 1.1149 -2.7673 -0.7261
H -0.9647 -1.0738 -2.2056
H -0.0863 -1.2622 0.7448
H -1.6840 -0.7484 0.1949
H -0.6725 1.2216 -0.9297
H 1.1830 2.0526 1.7335
H -0.1225 2.5274 2.7757

17
C=CC[C@H](C#N)C(N)=O conformer 4, 0.51 kcal/mol
C 2.3968 1.8363 0.1859
C 1.7832 0.6834 0.4447
C 0.7579 0.0729 -0.4581
C -0.6363 0.0186 0.1962
C -0.6203 -0.7836 1.4191
N -0.6320 -1.4641 2.3546
C -1.6658 -0.4763 -0.8294
N -2.3643 -1.5867 -0.5107
O -1.7991 0.1283 -1.8728
H 2.1853 2.3941 -0.7170
H 3.1287 2.2472 0.8655
H 2.0171 0.1450 1.3567
H 0.6545 0.6511 -1.3739
H 1.0473 -0.9441 -0.7314
H -0.9351 1.0340 0.4606
H -3.0544 -1.9081 -1.1644
H -2.2635 -2.0478 0.3745